Isomers of C12H15N (calculated, isolated molecules, 298.15 K, from a machine-learned potential, ±0.01 eV)

| isomer | ΔH relative to the lowest isomer listed (eV) |
| --- | --- |
| C(=N\c1ccccc1)/C1CCCC1 | 0.000 |
| C(=N/c1ccccc1)/C1CCCC1 | 0.086 |